# Calculated vibrations (isolated molecules, harmonic)

## C[C@H]1CCS[C@H]1[C@H](C)c1ccnnc1P(C)C, C13H21N2PS

Harmonic vibrations (cm^-1): 18, 42, 53, 67, 85, 108, 153, 182, 191, 197, 204, 212, 221, 238, 258, 267, 281, 286, 310, 331, 390, 403, 436, 471, 482, 519, 557, 615, 639, 690, 705, 720, 729, 733, 788, 816, 830, 835, 855, 884, 892, 914, 919, 959, 967, 976, 993, 1019, 1030, 1052, 1058, 1078, 1089, 1112, 1126, 1154, 1164, 1174, 1179, 1218, 1237, 1265, 1292, 1308, 1318, 1323, 1324, 1330, 1358, 1367, 1380, 1393, 1412, 1418, 1450, 1460, 1472, 1473, 1486, 1489, 1500, 1504, 1510, 1511, 1525, 1581, 1609, 3016, 3032, 3034, 3036, 3041, 3053, 3054, 3056, 3067, 3102, 3113, 3114, 3116, 3122, 3125, 3125, 3131, 3134, 3134, 3189, 3212
Zero-point energy: 8.752 eV
Entropy at 298.15 K (vibrations below 60 cm^-1 counted as 60): 576.2 J/(mol K)
Rotational constants (GHz): 0.583, 0.287, 0.233

## C[C@H]1CCS[C@H]1[C@@H](C)c1ccnnc1P(C)C, C13H21N2PS

Harmonic vibrations (cm^-1): 25, 48, 56, 66, 104, 105, 129, 160, 181, 198, 202, 215, 219, 232, 245, 258, 271, 283, 298, 362, 373, 387, 408, 479, 500, 518, 583, 617, 631, 686, 707, 720, 737, 751, 794, 826, 837, 842, 860, 868, 890, 924, 933, 950, 972, 973, 987, 1012, 1033, 1045, 1051, 1081, 1090, 1095, 1110, 1151, 1154, 1187, 1198, 1210, 1235, 1269, 1291, 1297, 1310, 1318, 1331, 1334, 1351, 1364, 1379, 1397, 1410, 1420, 1447, 1458, 1462, 1474, 1479, 1487, 1495, 1501, 1505, 1510, 1518, 1582, 1614, 3026, 3027, 3033, 3038, 3039, 3040, 3052, 3069, 3082, 3094, 3112, 3113, 3117, 3119, 3122, 3123, 3128, 3130, 3146, 3184, 3199
Zero-point energy: 8.744 eV
Entropy at 298.15 K (vibrations below 60 cm^-1 counted as 60): 578.8 J/(mol K)
Rotational constants (GHz): 0.614, 0.272, 0.237